Computed isomers (isolated molecules, 298.15 K)

C13H30ClN5O2 (±1.3 kJ/mol)

isomer	relative enthalpy (kJ/mol)
CC[C@@H]1[C@@H](N(C)C)CC[C@@](NN)(O[C@H](C)NN)[C@@]1(Cl)CO	2
CC[C@@H]1[C@@H](N(C)C)CC[C@@](NN)(O[C@@H](C)NN)[C@@]1(Cl)CO	0
CC[C@@H]1[C@@H](N(C)C)CC[C@@](NN)(O[C@@H](C)NN)[C@]1(Cl)CO	15
CC[C@@H]1[C@H](N(C)C)CC[C@](NN)(O[C@@H](C)NN)[C@@]1(Cl)CO	28

C7H11BrO2 (±1.9 kJ/mol)

isomer	relative enthalpy (kJ/mol)
C=C(C)[C@@H](Br)CC(=O)OC	38
C=CC[C@@H](Br)CCC(=O)O	0
O=C(O)C[C@@H](Br)C1CCC1	20
CC(=O)CC[C@@H](Br)C(C)=O	7
C=CC[C@@H](Br)CC(=O)OC	48
C=C(C)C[C@@H](Br)C(=O)OC	51
CC(=O)CC[C@@H](Br)[C@@H]1CO1	121
C=CCC[C@@H](Br)C(=O)OC	62

C5H12O2Si (±1.5 kJ/mol)

isomer	relative enthalpy (kJ/mol)
CC(=O)C[C@@H](O)C[SiH3]	0
C[Si](C)(C)[C@@H]1COO1	256
C[Si](C)(C)[C@@H]1O[C@H]1O	0

C17H15F (±3 kJ/mol)

isomer	relative enthalpy (kJ/mol)
Fc1ccc(/C=C/C=C/Cc2ccccc2)cc1	22
Fc1ccc(/C=C/c2cccc(C3CC3)c2)cc1	53
Fc1ccc(-c2cccc(/C=C/C3CC3)c2)cc1	53
Cc1ccc(/C=C/C=C/c2ccc(F)cc2)cc1	0
C=CCc1cccc(/C=C/c2ccc(F)cc2)c1	31

C6H12SSi (±0.8 kJ/mol)

isomer	relative enthalpy (kJ/mol)
CS/C(=C/[SiH3])C1CC1	0
CS/C(=C\[SiH3])C1CC1	5

C10H16N2OS (±3 kJ/mol)

isomer	relative enthalpy (kJ/mol)
CCO[C@@]12CCCC[C@@H]1N(C#N)CS2	98
C[S@@](=O)[C@H](CN)Cc1ccc(N)cc1	80
CO/C(CN(C)C)=N/Cc1cccs1	162
COc1cc(C(C)(C)C)nc(SC)n1	0
C#CN(N)[C@@]12C[C@@H]1CC[C@@H](OC)CS2	443
CN(C)CC(=O)N(C)Cc1cccs1	83